Geometry (calculated, gas phase, Å, at the energy minimum)

O=C(Nc1ccccc1/C=N/c1ccncc1)c1c[nH]nn1, C15H12N6O

Rotational constants (GHz): 0.301, 0.235, 0.133

34
O=C(Nc1ccccc1/C=N/c1ccncc1)c1c[nH]nn1 C15H12N6O
O 0.37 -1.97 3.23
C 0.65 -1.16 2.36
N -0.06 -0.92 1.22
C -1.21 -1.57 0.77
C -1.83 -2.59 1.49
C -2.96 -3.21 0.98
C -3.50 -2.85 -0.25
C -2.88 -1.84 -0.97
C -1.75 -1.18 -0.48
C -1.20 -0.12 -1.33
N -0.22 0.63 -0.98
C 0.22 1.65 -1.83
C -0.63 2.39 -2.65
C -0.07 3.40 -3.43
N 1.23 3.70 -3.46
C 2.02 2.99 -2.65
C 1.57 1.97 -1.82
C 1.86 -0.33 2.47
C 2.74 -0.29 3.52
N 3.66 0.61 3.13
N 3.40 1.10 1.91
N 2.30 0.53 1.50
H 0.29 -0.18 0.60
H -1.42 -2.88 2.44
H -3.43 -4.00 1.56
H -4.38 -3.34 -0.64
H -3.28 -1.54 -1.93
H -1.68 -0.01 -2.30
H -1.69 2.23 -2.66
H -0.71 4.00 -4.08
H 3.07 3.25 -2.66
H 2.24 1.44 -1.16
H 2.76 -0.80 4.47
H 4.48 0.93 3.61

O=C(Nc1ccccc1/C=N\c1ccncc1)c1c[nH]nn1, C15H12N6O

Rotational constants (GHz): 0.454, 0.246, 0.207

34
O=C(Nc1ccccc1/C=N\c1ccncc1)c1c[nH]nn1 C15H12N6O
O -2.59 0.32 0.35
C -1.79 -0.18 -0.42
N -0.68 -0.89 -0.07
C -0.21 -1.14 1.22
C -1.05 -1.10 2.33
C -0.56 -1.43 3.59
C 0.76 -1.82 3.76
C 1.60 -1.87 2.66
C 1.14 -1.49 1.39
C 2.15 -1.50 0.30
N 2.44 -0.60 -0.55
C 1.81 0.66 -0.55
C 1.71 1.46 0.59
C 1.12 2.71 0.47
N 0.64 3.21 -0.67
C 0.77 2.44 -1.76
C 1.36 1.18 -1.76
C -1.95 -0.06 -1.88
C -2.87 0.68 -2.57
N -2.55 0.46 -3.86
N -1.50 -0.36 -3.98
N -1.13 -0.68 -2.78
H -0.10 -1.18 -0.85
H -2.08 -0.82 2.20
H -1.23 -1.39 4.44
H 1.13 -2.09 4.74
H 2.63 -2.17 2.77
H 2.77 -2.40 0.26
H 2.07 1.12 1.55
H 1.02 3.35 1.34
H 0.39 2.86 -2.69
H 1.45 0.61 -2.66
H -3.68 1.31 -2.25
H -2.99 0.82 -4.69

COC[C@@H](O)[C@@H](O)C(F)(F)F, C5H9F3O3

Rotational constants (GHz): 1.517, 0.826, 0.712

20
COC[C@@H](O)[C@@H](O)C(F)(F)F C5H9F3O3
C -2.49 -0.94 -0.28
O -1.26 -0.59 0.31
C -0.87 0.73 -0.01
C 0.46 1.04 0.65
O 0.33 1.13 2.05
C 1.57 0.03 0.34
O 1.31 -1.23 0.90
C 1.88 -0.11 -1.15
F 2.00 1.10 -1.73
F 0.92 -0.77 -1.81
F 3.02 -0.76 -1.35
H -2.42 -0.89 -1.37
H -3.28 -0.28 0.06
H -2.71 -1.96 0.02
H -1.61 1.44 0.36
H -0.80 0.85 -1.10
H 0.78 2.03 0.31
H 0.27 0.22 2.38
H 2.49 0.40 0.80
H 0.42 -1.47 0.63

COC[C@@H](O)[C@H](O)C(F)(F)F, C5H9F3O3

Rotational constants (GHz): 2.405, 0.531, 0.523

20
COC[C@@H](O)[C@H](O)C(F)(F)F C5H9F3O3
C -2.96 -0.06 1.39
O -1.80 0.59 0.89
C -1.01 -0.28 0.11
C 0.27 0.47 -0.19
O 0.85 0.94 1.01
C 1.29 -0.46 -0.84
O 1.82 -1.36 0.09
C 2.41 0.29 -1.54
F 3.16 0.99 -0.69
F 1.91 1.14 -2.45
F 3.21 -0.55 -2.19
H -2.69 -0.91 2.02
H -3.59 -0.41 0.56
H -3.51 0.67 1.97
H -0.78 -1.19 0.67
H -1.52 -0.55 -0.81
H 0.05 1.31 -0.86
H 0.12 1.25 1.56
H 0.80 -1.04 -1.62
H 1.96 -0.85 0.90

CP(C)[C@@](C)(C#CNN)Oc1nc(C(F)(F)F)no1, C9H12F3N4O2P

Rotational constants (GHz): 0.500, 0.211, 0.171

31
CP(C)[C@@](C)(C#CNN)Oc1nc(C(F)(F)F)no1 C9H12F3N4O2P
C 3.50 1.51 -0.22
P 2.18 1.65 1.05
C 1.24 3.06 0.35
C 1.06 0.24 0.53
C 1.73 -1.10 0.82
C -0.20 0.40 1.22
C -1.26 0.60 1.77
N -2.49 0.69 2.30
N -3.19 -0.52 2.58
O 0.87 0.36 -0.94
C -0.05 -0.37 -1.51
N -0.77 -1.35 -1.04
C -1.50 -1.67 -2.15
C -2.53 -2.76 -2.12
F -1.97 -3.92 -1.76
F -3.47 -2.48 -1.21
F -3.11 -2.91 -3.29
N -1.27 -0.97 -3.22
O -0.28 -0.08 -2.79
H 4.12 2.40 -0.14
H 3.10 1.45 -1.23
H 4.13 0.65 -0.01
H 0.31 3.18 0.90
H 1.03 2.93 -0.71
H 1.84 3.96 0.49
H 2.64 -1.19 0.22
H 1.06 -1.92 0.58
H 1.99 -1.14 1.87
H -2.59 1.35 3.05
H -2.53 -1.22 2.89
H -3.58 -0.84 1.70

C[C@@H]1C(=O)NC(=O)[C@@H]1CC(=O)O, C7H9NO4

Rotational constants (GHz): 1.583, 0.643, 0.510

21
C[C@@H]1C(=O)NC(=O)[C@@H]1CC(=O)O C7H9NO4
C 0.53 1.70 0.37
C 0.09 0.83 -0.80
C -1.18 1.44 -1.38
O -1.30 2.49 -1.96
N -2.23 0.58 -1.09
C -1.85 -0.59 -0.46
O -2.59 -1.43 -0.03
C -0.33 -0.61 -0.44
C 0.21 -1.21 0.84
C 1.69 -1.45 0.77
O 2.37 -1.31 -0.21
O 2.18 -1.86 1.95
H -0.23 1.73 1.16
H 1.46 1.33 0.80
H 0.69 2.72 0.03
H 0.86 0.84 -1.56
H -3.19 0.80 -1.29
H -0.04 -1.26 -1.26
H 0.00 -0.58 1.71
H -0.29 -2.16 1.04
H 3.13 -2.01 1.82